# Bond lengths and angles, computed (isolated molecules, atoms numbered as in the SMILES, hydrogens last)

## Nc1ccc([C@@H]2C=CCC[C@H]2CCl)cc1

bond: length (Å)
N1-C2: 1.399
C2:C3: 1.394
C3:C4: 1.389
C4:C5: 1.393
C5-C6: 1.511
C6-C7: 1.507
C7=C8: 1.335
C8-C9: 1.501
C9-C10: 1.523
C10-C11: 1.524
C11-C12: 1.516
C12-Cl13: 1.795
C5:C14: 1.395
C14:C15: 1.388
C15:C2: 1.397
C11-C6: 1.537

angle: value (degrees)
N1-C2-C3: 120.8
N1-C2-C15: 120.6
C3-C2-C15: 118.6
C2-C3-C4: 120.4
C3-C4-C5: 121.4
C4-C5-C6: 121.0
C4-C5-C14: 117.8
C6-C5-C14: 121.2
C5-C6-C7: 111.8
C5-C6-C11: 111.5
C7-C6-C11: 110.2
C6-C7-C8: 124.2
C7-C8-C9: 123.3
C8-C9-C10: 111.4

## C#CCCC(=O)OOC(C)=O

bond: length (Å)
C1#C2: 1.205
C2-C3: 1.460
C3-C4: 1.526
C4-C5: 1.504
C5=O6: 1.192
C5-O7: 1.374
O7-O8: 1.429
O8-C9: 1.379
C9-C10: 1.497
C9=O11: 1.191

angle: value (degrees)
C1-C2-C3: 178.5
C2-C3-C4: 111.1
C3-C4-C5: 110.8
C4-C5-O6: 127.7
C4-C5-O7: 107.9
O6-C5-O7: 124.4
C5-O7-O8: 110.3
O7-O8-C9: 110.2
O8-C9-C10: 107.8
O8-C9-O11: 124.1
C10-C9-O11: 128.1

## CN(C)[C@@H]1[C@@H](CN)C[C@@H](C(=O)O)C[C@@H]1NC(=O)c1cccnc1

bond: length (Å)
C1-N2: 1.457
N2-C3: 1.452
N2-C4: 1.464
C4-C5: 1.536
C5-C6: 1.528
C6-N7: 1.460
C5-C8: 1.533
C8-C9: 1.522
C9-C10: 1.506
C10=O11: 1.204
C10-O12: 1.350
C9-C13: 1.532
C13-C14: 1.527
C14-N15: 1.455
N15-C16: 1.355
C16=O17: 1.222
C16-C18: 1.497
C18:C19: 1.392
C19:C20: 1.385
C20:C21: 1.391
C21:N22: 1.334
N22:C23: 1.334
C14-C4: 1.541
C23:C18: 1.394

angle: value (degrees)
C1-N2-C3: 110.0
C1-N2-C4: 117.0
C3-N2-C4: 112.3
N2-C4-C5: 113.7
N2-C4-C14: 116.3
C5-C4-C14: 111.4
C4-C5-C6: 112.5
C4-C5-C8: 108.9
C6-C5-C8: 108.4
C5-C6-N7: 112.9
C5-C8-C9: 113.6
C8-C9-C10: 111.1
C8-C9-C13: 110.9
C10-C9-C13: 109.0

## NC(=O)c1ccnc(Cl)c1

bond: length (Å)
N1-C2: 1.360
C2=O3: 1.214
C2-C4: 1.502
C4:C5: 1.393
C5:C6: 1.384
C6:N7: 1.341
N7:C8: 1.316
C8-Cl9: 1.732
C8:C10: 1.393
C10:C4: 1.388

angle: value (degrees)
N1-C2-O3: 122.8
N1-C2-C4: 116.0
O3-C2-C4: 121.2
C2-C4-C5: 118.1
C2-C4-C10: 123.2
C5-C4-C10: 118.7
C4-C5-C6: 118.5
C5-C6-N7: 123.6
C6-N7-C8: 116.8
N7-C8-Cl9: 116.8
N7-C8-C10: 125.0
Cl9-C8-C10: 118.2
C8-C10-C4: 117.5

## O=[N+]([O-])c1ccc(/N=C/C=C\CCO)cc1

bond: length (Å)
O1=N2: 1.223
N2-O3: 1.223
N2-C4: 1.465
C4:C5: 1.386
C5:C6: 1.387
C6:C7: 1.399
C7-N8: 1.405
N8=C9: 1.281
C9-C10: 1.453
C10=C11: 1.344
C11-C12: 1.497
C12-C13: 1.530
C13-O14: 1.416
C7:C15: 1.397
C15:C16: 1.385
C16:C4: 1.388

angle: value (degrees)
O1-N2-O3: 124.6
O1-N2-C4: 117.7
O3-N2-C4: 117.7
N2-C4-C5: 118.9
N2-C4-C16: 118.9
C5-C4-C16: 122.2
C4-C5-C6: 118.7
C5-C6-C7: 120.2
C6-C7-N8: 122.2
C6-C7-C15: 119.8
N8-C7-C15: 117.9
C7-N8-C9: 117.5
N8-C9-C10: 120.3
C9-C10-C11: 124.3